## Enthalpies of isomers (calculated, isolated molecules, 298.15 K, from a machine-learned potential, ±0.3 kcal/mol)

### C15H15NO2

| isomer | enthalpy above the lowest of these (kcal/mol) |
| --- | --- |
| Cc1ccc(C/C(=N/O)Oc2ccccc2)cc1 | 0.0 |
| Cc1ccc(C/C(=N\O)Oc2ccccc2)cc1 | 0.3 |

### C11H19NO2

| isomer | enthalpy above the lowest of these (kcal/mol) |
| --- | --- |
| CC(=O)N[C@H]1C[C@@H](C(C)C)CCC1=O | 0.0 |
| CC(=O)N[C@H]1C[C@H](C(C)C)CCC1=O | 0.4 |